## Bonds broken and formed (computed, gas phase, 298.15 K, bond dissociation enthalpies in kcal/mol, from a machine-learned potential, ±0.6 kcal/mol)

O=Cc1ccncc1C(F)(F)F + CCl → C + O=Cc1c(Cl)cncc1C(F)(F)F
Broken: H-C in O=Cc1ccncc1C(F)(F)F 116.0, C-Cl in CCl 83.6
Formed: H-C in C 104.7, C-Cl in O=Cc1c(Cl)cncc1C(F)(F)F 93.6
ΔH = 199.6 - 198.3 = 1.3 kcal/mol